**Computed isomers (gas phase, 298.15 K, ±0.016 eV)**

**C6H7ClO**

isomer: relative enthalpy (eV)
O=C1C=CC[C@H](Cl)C1: 0.000
C[C@H](Cl)c1ccco1: 0.327
O[C@@H]1C=C[C@@H](Cl)C=C1: 0.756
O=C/C=C/C=C/CCl: 0.956
C#CCC[C@H](Cl)C=O: 1.780
CC(=O)CCC#CCl: 1.784
C#C/C=C\[C@H](O)CCl: 2.062
ClCC=C=C[C@H]1CO1: 2.727

**C6H7NS**

N/C=C\c1cccs1: 0.000
C#CC/C=C/C=N/S: 2.509